**Electron affinities of radicals (calculated, isolated molecules, 298.15 K, from a machine-learned potential, ±0.5 kcal/mol)**

radical: anion, electron affinity (kcal/mol)
- COC(=O)[CH]C#CCO: COC(=O)[CH-]C#CCO, 50.4
- COC(=O)CC#CC[O]: COC(=O)CC#CC[O-], 52.3
- COC(=O)[CH]C#CCOC(C)=O: COC(=O)[CH-]C#CCOC(C)=O, 51.6
- [CH2]C(=O)OCC#CCC(=O)OC: [CH2-]C(=O)OCC#CCC(=O)OC, 44.2
- COC(=O)[CH]C#CCS: COC(=O)[CH-]C#CCS, 48.9
- COC(=O)CC#CC[S]: COC(=O)CC#CC[S-], 53.6
- COC(=O)[CH]C#CCSC: COC(=O)[CH-]C#CCSC, 48.2